Conformers of C[S@](=O)/C=C(\O)CC=O (calculated, gas phase, atoms numbered as in the SMILES, hydrogens last, ±0.004 eV):

| conformer | shape | relative energy (eV) |
| --- | --- | --- |
| 1 | C1-S2-C4-C5 101°; C4-C5-O6-H14 7°; C4-C5-C7-C8 114°; C5-C7-C8-O9 -131°; hydrogen bond O6-H···O3 1.67 Å | 0.000 |
| 2 | C1-S2-C4-C5 97°; C4-C5-O6-H14 8°; C4-C5-C7-C8 -109°; C5-C7-C8-O9 137°; hydrogen bond O6-H···O3 1.67 Å | 0.000 |
| 3 | C1-S2-C4-C5 96°; C4-C5-O6-H14 8°; C4-C5-C7-C8 -116°; C5-C7-C8-O9 -149°; hydrogen bond O6-H···O3 1.68 Å | 0.025 |
| 4 | C1-S2-C4-C5 90°; C4-C5-O6-H14 9°; C4-C5-C7-C8 99°; C5-C7-C8-O9 -12°; hydrogen bond O6-H···O3 1.68 Å | 0.026 |